Relaxed molecules: computed positions (Å); atoms in the order of the SMILES, hydrogens last

CC(C)[C@H]1C=CCC[C@@H]1CCO

Bonds of each atom but hydrogen, with their lengths:
C1: C2 1.52, H13 1.09, H14 1.09, H15 1.10
C2: C1 1.52, C3 1.52, C4 1.55, H16 1.09
C3: C2 1.52, H17 1.09, H18 1.09, H19 1.09
C4: C2 1.55, C5 1.51, C9 1.54, H20 1.10
C5: C4 1.51, C6 1.33, H21 1.08
C6: C5 1.33, C7 1.50, H22 1.09
C7: C6 1.50, C8 1.53, H23 1.09, H24 1.10
C8: C7 1.53, C9 1.52, H25 1.10, H26 1.09
C9: C4 1.54, C8 1.52, C10 1.53, H27 1.08
C10: C9 1.53, C11 1.52, H28 1.10, H29 1.09
C11: C10 1.52, O12 1.43, H30 1.09, H31 1.09
O12: C11 1.43, H32 0.96

Angles: C1–C2–C3 109°, C1–C2–C4 113°, C3–C2–C4 110°, C2–C4–C5 113°, C2–C4–C9 112°, C5–C4–C9 111°, C4–C5–C6 124°, C5–C6–C7 124°, C6–C7–C8 111°, C7–C8–C9 112°, C4–C9–C8 110°, C4–C9–C10 111°, C8–C9–C10 111°, C9–C10–C11 113°, C10–C11–O12 112°

atom x y z
C1 -2.32 1.74 1.04
C2 -1.59 0.95 -0.04
C3 -1.46 1.81 -1.29
C4 -0.20 0.45 0.42
C5 -0.18 -0.02 1.86
C6 0.04 -1.28 2.24
C7 0.24 -2.41 1.28
C8 -0.18 -2.00 -0.13
C9 0.36 -0.63 -0.52
C10 1.89 -0.62 -0.53
C11 2.48 0.52 -1.34
O12 2.11 0.45 -2.72
H13 -2.55 1.13 1.91
H14 -3.26 2.14 0.65
H15 -1.71 2.59 1.37
H16 -2.19 0.07 -0.28
H17 -2.44 2.07 -1.68
H18 -0.94 2.74 -1.05
H19 -0.90 1.32 -2.08
H20 0.46 1.33 0.38
H21 -0.32 0.74 2.62
H22 0.08 -1.51 3.30
H23 -0.32 -3.28 1.61
H24 1.30 -2.71 1.29
H25 -1.28 -1.98 -0.17
H26 0.14 -2.75 -0.85
H27 0.03 -0.42 -1.53
H28 2.28 -0.55 0.50
H29 2.27 -1.56 -0.94
H30 2.10 1.48 -1.00
H31 3.57 0.54 -1.24
H32 2.48 -0.36 -3.08

N#C[C@H]1C(=O)NC(=O)[C@H]1CC(=O)O

Bonds of each atom but hydrogen, with their lengths:
N1: C2 1.16
C2: N1 1.16, C3 1.45
C3: C2 1.45, C4 1.54, C9 1.55, H14 1.09
C4: C3 1.54, O5 1.19, N6 1.38
O5: C4 1.19
N6: C4 1.38, C7 1.38, H15 1.01
C7: N6 1.38, O8 1.19, C9 1.53
O8: C7 1.19
C9: C3 1.55, C7 1.53, C10 1.52, H16 1.09
C10: C9 1.52, C11 1.51, H17 1.09, H18 1.08
C11: C10 1.51, O12 1.21, O13 1.34
O12: C11 1.21
O13: C11 1.34, H19 0.97

Angles: N1–C2–C3 176°, C2–C3–C4 113°, C2–C3–C9 116°, C4–C3–C9 105°, C3–C4–O5 127°, C3–C4–N6 106°, O5–C4–N6 127°, C4–N6–C7 115°, N6–C7–O8 126°, N6–C7–C9 108°, O8–C7–C9 126°, C3–C9–C7 104°, C3–C9–C10 117°, C7–C9–C10 111°, C9–C10–C11 112°, C10–C11–O12 124°, C10–C11–O13 112°, O12–C11–O13 123°

atom x y z
N1 -0.39 -2.97 0.00
C2 -0.80 -1.91 0.22
C3 -1.30 -0.56 0.40
C4 -1.02 0.00 1.81
O5 -1.16 -0.57 2.85
N6 -0.63 1.31 1.63
C7 -0.33 1.66 0.33
O8 0.15 2.69 -0.03
C9 -0.74 0.50 -0.58
C10 0.41 0.07 -1.47
C11 1.62 -0.35 -0.67
O12 1.71 -0.26 0.53
O13 2.60 -0.82 -1.45
H14 -2.39 -0.61 0.32
H15 -0.35 1.89 2.41
H16 -1.54 0.86 -1.22
H17 0.12 -0.75 -2.12
H18 0.71 0.90 -2.10
H19 3.33 -1.07 -0.87